Enthalpies of isomers, computed (isolated molecules, 298.15 K)

C7H7NS (±0.018 eV):

isomer: enthalpy above the lowest of these (eV)
c1cnc2c(c1)SCC2: 0.000
c1cnc2c(c1)CCS2: 0.008
c1cc2c(cn1)CCS2: 0.038
c1cc2c(cn1)SCC2: 0.076
c1ccc2c(c1)NCS2: 0.196
S/C=C\c1ccccn1: 0.548
C=Cc1cccnc1S: 0.662
C=Cc1ncccc1S: 0.750
C=Cc1csc(C=C)n1: 1.072
C#Cc1csc(CC)n1: 1.751
C#Cc1nc(CC)cs1: 1.799
C#C[C@H]1C[C@H](C#N)CS1: 2.077

C4H9BN2O4 (±0.009 eV):

NCCC(=O)O/N=C/B(O)O: 0.000
NCCC(=O)O/N=C\B(O)O: 0.024

C9H17NSi (±0.009 eV):

C[Si](C)(C)[C@H]1CCC[C@@H]1C#N: 0.000
C[Si](C)(C)[C@H]1CCC[C@H]1C#N: 0.011

C8H11N5O3 (±0.011 eV):

O=[N+]([O-])C1(/C=N/c2nnco2)CCNCC1: 0.000
O=[N+]([O-])C1(/C=N\c2nnco2)CCNCC1: 0.207

C9H15NO2S (±0.01 eV):

C=CC/C=C/N[C@H](C=C)S(C)(=O)=O: 0.000
C=CC/C=C\N[C@H](C=C)S(C)(=O)=O: 0.001

C9H12N2O3 (±0.01 eV):

O=C(c1ncno1)[C@H]1CC[C@@H](CO)C1: 0.000
O=C(c1ncno1)[C@H]1CC[C@H](CO)C1: 0.052

C13H16N4O2 (±0.04 eV):

COC(=O)c1nc(NC(C)(C)C)c2cccnc2n1: 0.000
O[C@H](c1cccc2n[nH]nc12)[C@H]1CO[C@@H]2NCC[C@H]12: 1.627
NNc1cccc(C(=O)Cc2n[nH]cc2CCO)c1: 1.918
COc1cccc(CCO)c1CNc1cncnn1: 2.187

C5H6N2O2 (±0.008 eV):

CC#C[C@H]1N[C@@H]1[N+](=O)[O-]: 0.000
CC#C[C@H]1N[C@H]1[N+](=O)[O-]: 0.020